## Bond lengths and angles of CC(=O)[C@@H]1C[C@H](NN)[C@@](O)(O[C@@](C#N)(CO)[C@H]2COC[C@H](C)C2)C1, calculated (gas phase, atoms numbered as in the SMILES, hydrogens last)

bond: length (Å)
C1-C2: 1.505
C2=O3: 1.212
C2-C4: 1.529
C4-C5: 1.537
C5-C6: 1.540
C6-N7: 1.457
N7-N8: 1.432
C6-C9: 1.546
C9-O10: 1.391
C9-O11: 1.419
O11-C12: 1.423
C12-C13: 1.479
C13#N14: 1.157
C12-C15: 1.545
C15-O16: 1.401
C12-C17: 1.537
C17-C18: 1.531
C18-O19: 1.413
O19-C20: 1.423
C20-C21: 1.527
C21-C22: 1.520
C21-C23: 1.525
C9-C24: 1.523
C24-C4: 1.531
C23-C17: 1.542

angle: value (degrees)
C1-C2-O3: 121.7
C1-C2-C4: 117.0
O3-C2-C4: 121.3
C2-C4-C5: 112.0
C2-C4-C24: 113.4
C5-C4-C24: 104.1
C4-C5-C6: 106.3
C5-C6-N7: 111.1
C5-C6-C9: 105.0
N7-C6-C9: 109.9
C6-N7-N8: 111.2
C6-C9-O10: 109.7
C6-C9-O11: 107.2
C6-C9-C24: 104.0